Geometry of COC/C=C/C=C\C=C\C(=O)OC, C10H14O3, calculated (isolated molecules, Å, at the energy minimum)

Rotational constants (GHz): 1.405, 0.242, 0.208

27
COC/C=C/C=C\C=C\C(=O)OC C10H14O3
C 1.874 4.344 0.126
O 0.901 3.343 -0.060
C -0.324 3.887 -0.474
C -1.338 2.812 -0.662
C -1.106 1.506 -0.471
C -2.135 0.507 -0.668
C -2.000 -0.826 -0.496
C -0.791 -1.497 -0.081
C -0.704 -2.828 0.071
C 0.562 -3.448 0.497
O 1.590 -2.863 0.740
O 0.434 -4.785 0.587
C 1.624 -5.462 0.998
H 2.058 4.892 -0.802
H 2.790 3.851 0.438
H 1.566 5.055 0.899
H -0.688 4.612 0.268
H -0.194 4.441 -1.416
H -2.322 3.146 -0.975
H -0.117 1.200 -0.159
H -3.103 0.880 -0.984
H -2.862 -1.457 -0.681
H 0.099 -0.914 0.121
H -1.545 -3.483 -0.110
H 1.368 -6.515 1.024
H 1.935 -5.117 1.981
H 2.428 -5.279 0.289